## Proton affinities, computed (isolated molecules, 298.15 K, machine-learned potential, ±0.5 kcal/mol)

### CC(C)N1CC(C(C)(C)C)CC1=O

ion formed: atom, proton affinity (kcal/mol)
- CC(C)N1CC(C(C)(C)C)CC1=[OH+]: O, 223.3

### CC(C)N1CC(C2CC2)CC1=O

- CC(C)N1CC(C2CC2)CC1=[OH+]: O, 222.8

### CC(C)N1CC(CN)CC1=O

- CC(C)N1CC(CN)CC1=[OH+]: O, 223.3
- CC(C)N1CC(C[NH3+])CC1=O: N, 218.9

### CC(C)N1CC(CO)CC1=O

- CC(C)N1CC(CO)CC1=[OH+]: O, 225.2